Distorted molecules: calculated positions (Å) and forces (eV/Å, ±0.009); atoms in the order of the SMILES, hydrogens last

O[C@@H](/C=C\c1cccs1)Oc1ccccc1:

Energy above the relaxed shape: 0.970 eV

atom x y z Fx Fy Fz
O1 0.950 -1.444 0.726 -0.179 0.310 -0.338
C2 -0.084 -0.497 0.851 -0.601 1.106 -2.988
C3 -1.309 -1.047 1.509 0.075 0.105 -0.357
C4 -2.283 -1.723 0.883 -0.037 -0.068 -0.030
C5 -2.328 -2.085 -0.526 -0.025 0.015 0.069
C6 -1.313 -2.327 -1.422 0.096 -0.014 -0.016
C7 -1.786 -2.665 -2.715 -0.035 -0.010 -0.027
C8 -3.152 -2.682 -2.787 0.008 0.004 0.019
S9 -3.864 -2.291 -1.285 -0.018 -0.014 -0.009
O10 0.308 0.600 1.643 -0.100 -0.219 -0.464
C11 1.177 1.508 1.093 0.066 0.048 0.022
C12 1.317 2.700 1.800 0.006 -0.013 -0.017
C13 2.167 3.687 1.324 -0.004 0.019 0.017
C14 2.879 3.496 0.142 -0.029 -0.027 0.024
C15 2.736 2.301 -0.549 0.016 0.047 -0.001
C16 1.892 1.296 -0.081 0.016 -0.045 -0.026
H17 1.040 -1.899 1.568 -0.059 0.015 0.044
H18 -0.357 -0.065 -0.472 0.824 -1.343 4.067
H19 -1.398 -0.843 2.567 0.007 0.060 0.013
H20 -3.140 -2.022 1.475 0.009 0.004 -0.010
H21 -0.270 -2.306 -1.143 -0.049 -0.002 -0.004
H22 -1.146 -2.896 -3.552 0.003 0.003 0.006
H23 -3.771 -2.904 -3.639 0.001 0.002 -0.005
H24 0.750 2.835 2.709 -0.004 0.009 0.006
H25 2.267 4.612 1.876 0.001 -0.020 -0.018
H26 3.539 4.265 -0.228 0.014 0.016 -0.009
H27 3.291 2.135 -1.462 -0.005 -0.003 0.009
H28 1.824 0.359 -0.611 0.005 0.017 0.025

CC(=O)NC(=S)N[N+](=O)[O-]:

Energy above the relaxed shape: 0.236 eV

atom x y z Fx Fy Fz
C1 1.062 -1.019 -2.264 1.567 1.368 1.248
C2 0.563 -0.727 -0.851 -0.734 -0.245 -0.770
O3 0.570 -1.584 0.012 0.252 0.281 0.073
N4 0.001 0.535 -0.678 0.638 -0.506 -1.440
C5 -0.585 1.088 0.411 -0.726 2.013 2.104
S6 -1.135 2.681 0.350 0.390 -1.511 -0.172
N7 -0.562 0.251 1.515 0.709 -0.465 -1.626
N8 -0.993 0.510 2.797 0.116 -1.806 -0.310
O9 -1.484 1.553 3.029 -0.769 1.986 0.707
O10 -0.863 -0.453 3.539 0.212 0.069 0.132
H11 2.184 -1.034 -2.172 -1.062 -0.188 -0.302
H12 0.796 -0.256 -2.992 -0.098 -0.059 0.048
H13 0.698 -1.972 -2.536 -0.237 -0.948 -0.358
H14 -0.016 1.158 -1.485 0.035 -0.275 0.430
H15 -0.121 -0.672 1.385 -0.294 0.285 0.235

O=N[C@@H](CCF)c1ccc(F)cc1:

Energy above the relaxed shape: 2.093 eV

atom x y z Fx Fy Fz
O1 -3.049 1.518 -1.746 4.401 -1.337 5.654
N2 -2.202 1.245 -0.457 -3.216 0.999 -5.118
C3 -0.757 0.961 -0.747 -1.123 0.363 -0.694
C4 0.024 2.142 -0.170 -0.066 0.159 0.081
C5 1.511 1.989 -0.369 0.043 -0.091 -0.053
F6 1.794 1.922 -1.728 -0.014 -0.003 0.037
C7 -0.412 -0.355 -0.109 -0.096 -0.162 0.070
C8 0.166 -1.367 -0.871 -0.007 0.015 -0.027
C9 0.501 -2.590 -0.298 0.006 0.038 -0.038
C10 0.233 -2.782 1.043 0.004 -0.023 0.052
F11 0.547 -3.959 1.605 -0.009 0.030 -0.018
C12 -0.347 -1.803 1.830 -0.006 0.029 0.007
C13 -0.666 -0.584 1.244 0.001 -0.001 0.027
H14 -0.631 0.915 -1.828 0.113 -0.022 0.044
H15 -0.177 2.226 0.901 0.012 0.006 -0.019
H16 -0.313 3.063 -0.646 -0.008 -0.017 0.003
H17 2.050 2.842 0.039 -0.022 0.015 0.001
H18 1.884 1.071 0.087 0.003 0.005 0.001
H19 0.365 -1.197 -1.921 -0.009 -0.005 0.003
H20 0.954 -3.383 -0.875 0.002 0.004 -0.003
H21 -0.544 -1.999 2.874 0.005 -0.001 -0.017
H22 -1.129 0.187 1.843 -0.014 -0.001 0.006